Molecules relaxed and distorted: computed positions (Å); atoms in the order of the SMILES, hydrogens last

# C[Si](C)(C)C[C@@H](Br)Oc1ccccc1

Relaxed:
atom x y z
C1 0.18 2.17 -0.84
Si2 1.41 0.93 -1.50
C3 2.27 1.62 -3.01
C4 2.68 0.52 -0.20
C5 0.48 -0.63 -2.05
C6 -0.65 -0.97 -1.12
Br7 -1.60 -2.61 -1.76
O8 -0.14 -1.18 0.15
C9 -0.98 -1.12 1.23
C10 -2.36 -0.96 1.15
C11 -3.10 -0.89 2.34
C12 -2.48 -0.99 3.57
C13 -1.10 -1.17 3.63
C14 -0.35 -1.23 2.47
H15 -0.59 2.40 -1.57
H16 -0.31 1.79 0.07
H17 0.68 3.10 -0.57
H18 2.96 0.90 -3.44
H19 2.83 2.52 -2.76
H20 1.55 1.89 -3.79
H21 2.20 0.12 0.70
H22 3.38 -0.23 -0.56
H23 3.25 1.41 0.08
H24 0.07 -0.47 -3.05
H25 1.17 -1.47 -2.11
H26 -1.44 -0.22 -1.12
H27 -2.87 -0.91 0.20
H28 -4.17 -0.76 2.28
H29 -3.06 -0.93 4.48
H30 -0.60 -1.25 4.59
H31 0.72 -1.38 2.49

0.34 eV higher:
atom x y z
C1 0.16 2.18 -0.79
Si2 1.42 0.93 -1.49
C3 2.27 1.61 -3.02
C4 2.69 0.51 -0.21
C5 0.49 -0.63 -2.06
C6 -0.64 -0.99 -1.12
Br7 -1.61 -2.63 -1.78
O8 -0.16 -1.20 0.17
C9 -0.98 -1.13 1.24
C10 -2.38 -0.91 1.14
C11 -3.08 -0.87 2.36
C12 -2.50 -1.01 3.56
C13 -1.09 -1.14 3.63
C14 -0.37 -1.23 2.48
H15 -0.59 2.42 -1.56
H16 -0.30 1.79 0.07
H17 0.69 3.14 -0.56
H18 2.99 0.87 -3.46
H19 2.84 2.52 -2.76
H20 1.55 1.88 -3.81
H21 2.20 0.14 0.73
H22 3.37 -0.24 -0.56
H23 3.26 1.38 0.11
H24 0.09 -0.46 -3.06
H25 1.19 -1.49 -2.11
H26 -1.42 -0.22 -1.10
H27 -2.88 -0.87 0.19
H28 -4.19 -0.77 2.26
H29 -3.05 -0.97 4.49
H30 -0.58 -1.24 4.60
H31 0.71 -1.35 2.53

# O/C=C\C=N\c1cccs1

0.26 eV higher:
atom x y z
O1 -0.75 -0.32 3.07
C2 0.46 -0.85 3.17
C3 1.30 -1.05 2.11
C4 0.93 -0.69 0.79
N5 -0.22 -0.15 0.57
C6 -0.52 0.26 -0.75
C7 0.32 0.74 -1.71
C8 -0.37 1.10 -2.88
C9 -1.74 0.87 -2.75
S10 -2.15 0.20 -1.27
H11 -0.86 -0.14 2.18
H12 0.79 -1.11 4.17
H13 2.26 -1.47 2.31
H14 1.63 -0.86 -0.04
H15 1.36 0.95 -1.57
H16 0.04 1.55 -3.74
H17 -2.48 1.04 -3.57

Relaxed:
atom x y z
O1 -0.72 -0.34 3.12
C2 0.50 -0.86 3.18
C3 1.32 -1.05 2.12
C4 0.93 -0.68 0.79
N5 -0.23 -0.16 0.55
C6 -0.52 0.26 -0.75
C7 0.30 0.77 -1.72
C8 -0.41 1.11 -2.90
C9 -1.75 0.86 -2.81
S10 -2.16 0.22 -1.27
H11 -0.88 -0.13 2.16
H12 0.80 -1.14 4.19
H13 2.29 -1.49 2.28
H14 1.63 -0.85 -0.02
H15 1.36 0.93 -1.58
H16 0.05 1.53 -3.78
H17 -2.51 1.02 -3.55

# O=C[C@@H]1O[C@@H]1CCl

2.65 eV higher:
atom x y z
O1 -1.46 -2.41 0.35
C2 -0.79 -1.63 -0.03
C3 -1.10 -0.30 -0.39
O4 -0.52 0.39 -1.37
C5 -0.14 0.89 -0.26
C6 1.24 0.73 0.32
Cl7 1.23 0.70 2.19
H8 0.44 -2.04 -0.60
H9 -2.25 -0.08 -0.39
H10 -0.58 1.80 0.01
H11 1.64 -0.30 0.03
H12 1.82 1.54 0.00

Relaxed:
atom x y z
O1 -1.42 -2.41 0.33
C2 -0.65 -1.61 -0.16
C3 -1.05 -0.21 -0.45
O4 -0.31 0.44 -1.50
C5 -0.14 0.92 -0.18
C6 1.23 0.75 0.41
Cl7 1.12 0.82 2.19
H8 0.38 -1.89 -0.44
H9 -2.11 -0.02 -0.44
H10 -0.60 1.88 0.02
H11 1.67 -0.21 0.14
H12 1.89 1.55 0.09

# NC/C=C\C(=O)OCCl

2.44 eV higher:
atom x y z
N1 -0.54 1.86 -1.22
C2 0.56 1.08 -1.15
C3 1.42 1.25 0.11
C4 1.20 0.34 1.07
C5 0.33 -0.92 1.22
O6 0.52 -1.79 1.97
O7 -0.90 -0.88 0.27
C8 -1.47 -2.10 0.37
Cl9 -0.77 -3.23 -0.78
H10 -0.40 2.84 -1.06
H11 -1.23 1.47 -0.62
H12 0.43 0.03 -1.47
H13 1.38 1.40 -2.11
H14 2.07 2.01 0.19
H15 1.59 0.41 2.11
H16 -2.44 -1.67 -0.07
H17 -1.66 -2.55 1.24

Relaxed:
atom x y z
N1 -0.57 1.87 -1.30
C2 0.66 1.09 -1.24
C3 1.34 1.14 0.11
C4 1.17 0.31 1.15
C5 0.30 -0.88 1.21
O6 0.46 -1.80 1.97
O7 -0.75 -0.82 0.34
C8 -1.55 -1.97 0.29
Cl9 -0.85 -3.17 -0.82
H10 -0.39 2.84 -1.07
H11 -1.22 1.52 -0.60
H12 0.44 0.07 -1.52
H13 1.35 1.49 -1.98
H14 2.03 1.96 0.26
H15 1.74 0.46 2.06
H16 -2.51 -1.67 -0.12
H17 -1.63 -2.44 1.26